## Electron affinities of radicals, calculated (isolated molecules, 298.15 K, ±0.6 kcal/mol)

radical                    anion                       electron affinity (kcal/mol)
[O]C(=O)c1cnc2c(n1)CCCCC2  O=C([O-])c1cnc2c(n1)CCCCC2  84.8